## Computed electron affinities of radicals (isolated molecules, 298.15 K, machine-learned potential, ±2 kJ/mol)

radical,anion,electron affinity (kJ/mol)
[S]CCCCCl,[S-]CCCCCl,218
[CH2]C(=O)OC(COC(F)(F)F)C(=O)OC,[CH2-]C(=O)OC(COC(F)(F)F)C(=O)OC,219